**Computed effects of one substituent (gas phase, 298.15 K, from a machine-learned potential, ±0.02 eV)**

Bond dissociation enthalpy:

substituent	molecule	product	bond dissociation enthalpy (eV)
isopropyl	CC(C)CC(=O)Nc1ccccc1	CC(C)CC(=O)Nc1[c]cccc1 + [H]	4.896
benzyl	O=C(CCc1ccccc1)Nc1ccccc1	O=C(CCc1ccccc1)Nc1[c]cccc1 + [H]	4.915
acetyl	CC(=O)CC(=O)Nc1ccccc1	CC(=O)CC(=O)Nc1[c]cccc1 + [H]	4.915
nitro	O=C(C[N+](=O)[O-])Nc1ccccc1	O=C(C[N+](=O)[O-])Nc1[c]cccc1 + [H]	4.924
acetamido	CC(=O)NCC(=O)Nc1ccccc1	CC(=O)NCC(=O)Nc1[c]cccc1 + [H]	4.927

Proton affinity:

substituent	molecule	product	proton affinity (eV)
H	CC(=O)OCO	CC(=[OH+])OCO	8.479
methylthio	CSCC(=O)OCO	CSCC(=[OH+])OCO	8.712
2-furyl	O=C(Cc1ccco1)OCO	OCOC(=[OH+])Cc1ccco1	8.777
phenyl	O=C(Cc1ccccc1)OCO	OCOC(=[OH+])Cc1ccccc1	8.790
amino	NCC(=O)OCO	NCC(=[OH+])OCO	8.933